# Calculated effects of one substituent (gas phase, 298.15 K, ±0.6 kcal/mol)

## Bond dissociation enthalpy

| substituent | molecule | product | bond dissociation enthalpy (kcal/mol) |
| --- | --- | --- | --- |
| nitro | O=[N+]([O-])C(c1ccccc1)c1cccs1 | O=[N+]([O-])[CH]c1cccs1 + [c]1ccccc1 | 83.4 |
| allyl | C=CCC(c1ccccc1)c1cccs1 | C=CC[CH]c1cccs1 + [c]1ccccc1 | 86.7 |
| chloromethyl | ClCC(c1ccccc1)c1cccs1 | ClC[CH]c1cccs1 + [c]1ccccc1 | 86.2 |
| H | c1ccc(Cc2cccs2)cc1 | [c]1ccccc1 + [CH2]c1cccs1 | 87.7 |
| cyclobutyl | c1ccc(C(c2cccs2)C2CCC2)cc1 | [c]1ccccc1 + [CH](c1cccs1)C1CCC1 | 87.8 |
| methoxycarbonyl | COC(=O)C(c1ccccc1)c1cccs1 | COC(=O)[CH]c1cccs1 + [c]1ccccc1 | 81.2 |

| substituent | molecule | product | bond dissociation enthalpy (kcal/mol) |
| --- | --- | --- | --- |
| cyanomethyl | N#CCCCCl | N#CC[CH]CCl + [H] | 100.0 |
| 4-aminophenyl | Nc1ccc(CCCl)cc1 | Nc1ccc([CH]CCl)cc1 + [H] | 87.1 |
| methoxymethyl | COCCCCl | COC[CH]CCl + [H] | 99.6 |
| dimethylamino | CN(C)CCCl | CN(C)[CH]CCl + [H] | 88.3 |
| dihydroxyboryl | OB(O)CCCl | OB(O)[CH]CCl + [H] | 96.4 |
| 2-thienyl | ClCCc1cccs1 | ClC[CH]c1cccs1 + [H] | 85.2 |
| 4-fluorophenyl | Fc1ccc(CCCl)cc1 | Fc1ccc([CH]CCl)cc1 + [H] | 88.3 |
| 4-methylphenyl | Cc1ccc(CCCl)cc1 | Cc1ccc([CH]CCl)cc1 + [H] | 88.1 |
| 4-cyanophenyl | N#Cc1ccc(CCCl)cc1 | N#Cc1ccc([CH]CCl)cc1 + [H] | 87.8 |
| methoxy | COCCCl | CO[CH]CCl + [H] | 92.7 |
| propargyl | C#CCCCCl | C#CC[CH]CCl + [H] | 99.5 |
| difluoromethyl | FC(F)CCCl | FC(F)[CH]CCl + [H] | 101.7 |

## Deprotonation enthalpy

| substituent | molecule | product | deprotonation enthalpy (kcal/mol) |
| --- | --- | --- | --- |
| 4-fluorophenyl | Cc1ccc(CC(=O)c2ccc(F)cc2)cc1 | Cc1ccc([CH-]C(=O)c2ccc(F)cc2)cc1 | 344.1 |
| hydroxymethyl | Cc1ccc(CC(=O)CO)cc1 | Cc1ccc([CH-]C(=O)CO)cc1 | 342.9 |
| chloro | Cc1ccc(CC(=O)Cl)cc1 | Cc1ccc([CH-]C(=O)Cl)cc1 | 336.8 |
| 2-furyl | Cc1ccc(CC(=O)c2ccco2)cc1 | Cc1ccc([CH-]C(=O)c2ccco2)cc1 | 345.8 |
| H | Cc1ccc(CC=O)cc1 | Cc1ccc([CH-]C=O)cc1 | 348.3 |
| amino | Cc1ccc(CC(N)=O)cc1 | Cc1ccc([CH-]C(N)=O)cc1 | 358.5 |
| vinyl | C=CC(=O)Cc1ccc(C)cc1 | C=CC(=O)[CH-]c1ccc(C)cc1 | 346.1 |
| cyclobutyl | Cc1ccc(CC(=O)C2CCC2)cc1 | Cc1ccc([CH-]C(=O)C2CCC2)cc1 | 349.4 |
| mercapto | Cc1ccc(CC(=O)S)cc1 | Cc1ccc([CH-]C(=O)S)cc1 | 343.8 |
| 2-thienyl | Cc1ccc(CC(=O)c2cccs2)cc1 | Cc1ccc([CH-]C(=O)c2cccs2)cc1 | 344.8 |
| dimethylamino | Cc1ccc(CC(=O)N(C)C)cc1 | Cc1ccc([CH-]C(=O)N(C)C)cc1 | 359.0 |
| cyanomethyl | Cc1ccc(CC(=O)CC#N)cc1 | Cc1ccc([CH-]C(=O)CC#N)cc1 | 339.2 |